Calculated electron affinities of radicals (gas phase, 298.15 K, ±0.6 kcal/mol)

radical	anion	electron affinity (kcal/mol)
CC([CH]S(C)(=O)=O)C1CCCCO1	CC([CH-]S(C)(=O)=O)C1CCCCO1	45.2
[CH2]S(=O)(=O)CC(C)C1CCCCO1	[CH2-]S(=O)(=O)CC(C)C1CCCCO1	51.8